Enthalpies of isomers, calculated (gas phase, 298.15 K)

C11H21ClN2S (±0.2 kcal/mol)

isomer	relative enthalpy (kcal/mol)
CS[C@H]1C[C@H](CN[C@@H]2CCCN2)[C@H](Cl)C1	0.1
CS[C@H]1C[C@H](CN[C@H]2CCCN2)[C@H](Cl)C1	0.0
CS[C@H]1C[C@@H](CN[C@H]2CCCN2)[C@H](Cl)C1	0.7
CS[C@H]1C[C@H](CN[C@H]2CCCN2)[C@@H](Cl)C1	0.6

C10H14F3N3OS (±0.8 kcal/mol)

isomer	relative enthalpy (kcal/mol)
CSc1nnncc1[C@H](OC(C)(C)C)C(F)(F)F	32.7
C[C@]1(Oc2cnsc2)CN[C@@H](N)[C@@H]1CC(F)(F)F	0.0

C13H12O2 (±0.2 kcal/mol)

isomer	relative enthalpy (kcal/mol)
CC#Cc1cccc(/C=C/OC(C)=O)c1	0.1
CC#Cc1cccc(/C=C\OC(C)=O)c1	0.0

C11H16F2N5O2PS2 (±0.3 kcal/mol)

isomer	relative enthalpy (kcal/mol)
C[C@H]1[C@H](Sc2nn[nH]n2)C[C@@H](P(C)C)[C@]2([N+](=O)[O-])S[C@]12C(F)F	0.0
C[C@H]1[C@H](Sc2nn[nH]n2)C[C@@H](P(C)C)[C@]2([N+](=O)[O-])S[C@@]12C(F)F	37.1
C[C@H]1[C@H](Sc2nn[nH]n2)C[C@H](P(C)C)[C@]2([N+](=O)[O-])S[C@]12C(F)F	0.3